Enthalpies of isomers (computed, gas phase, 298.15 K, ±1.9 kJ/mol)

**C8H13F3OSi**

| isomer | relative enthalpy (kJ/mol) |
| --- | --- |
| C[Si](C)(C)CC(=O)/C=C/C(F)(F)F | 0 |
| C[Si](C)(C)[C@@H](C=O)/C=C/C(F)(F)F | 20 |
| C=C(/C=C/[Si](C)(C)C)OC(F)(F)F | 57 |

**C19H26N4S**

| isomer | relative enthalpy (kJ/mol) |
| --- | --- |
| c1cnnc(SC[C@@H](Cc2c[nH]cn2)[C@@]23CCCC[C@@H]2CCC3)c1 | 0 |
| c1cnnc(SC[C@@H](Cc2c[nH]cn2)[C@]23CCCC[C@H]2CCC3)c1 | 6 |
| c1cnnc(SC[C@@H](Cc2c[nH]cn2)[C@]23CCCC[C@@H]2CCC3)c1 | 21 |
| c1cnnc(SC[C@@H](Cc2c[nH]cn2)[C@@]23CCCC[C@H]2CCC3)c1 | 35 |